# Computed geometry and vibrations (isolated molecules, Å, at the energy minimum)

## CN(C)c1ccc2nc(S(C)(=O)=O)[nH]c2c1, C10H13N3O2S

29
CN(C)c1ccc2nc(S(C)(=O)=O)[nH]c2c1 C10H13N3O2S
C 0.4327 -0.4673 -0.0061
H 5.5222 0.2416 -2.6552
H -1.2697 -1.7823 -0.0852
H -3.9919 1.6023 0.4854
C 4.5379 0.4851 -2.2612
C 0.9794 0.7740 0.3527
C -3.9456 0.9429 1.3594
H -4.6255 -1.4618 0.9407
H 4.5725 1.3851 -1.6536
H -3.6077 -1.3336 -0.5070
O 3.7650 -2.0077 -2.0060
O 5.0575 -0.9500 -0.1685
N 1.4681 -1.1511 -0.5979
N 2.3162 0.8432 -0.0050
C 2.5483 -0.3155 -0.5552
N -3.0287 -0.1658 1.1743
H -4.9378 0.5419 1.5449
S 4.0898 -0.8545 -1.2136
C -1.7069 0.1242 0.8581
C -0.8966 -0.8187 0.2209
H -3.0523 -2.2404 0.9117
H 1.4741 -2.0647 -1.0174
H 0.5485 2.6873 1.2541
C -1.1574 1.3913 1.2106
C -3.6028 -1.3578 0.5902
H 3.8071 0.5713 -3.0594
H -1.7868 2.1225 1.6910
H -3.6681 1.5378 2.2265
C 0.1586 1.7207 0.9708

Harmonic vibrations (cm^-1): 29, 44, 68, 100, 110, 152, 192, 199, 208, 240, 252, 262, 302, 314, 364, 392, 406, 443, 452, 500, 525, 526, 535, 576, 641, 643, 692, 746, 761, 786, 816, 818, 843, 928, 960, 967, 981, 985, 1004, 1086, 1134, 1142, 1154, 1158, 1180, 1195, 1256, 1271, 1300, 1315, 1353, 1378, 1382, 1385, 1434, 1449, 1455, 1462, 1477, 1486, 1497, 1505, 1516, 1530, 1536, 1559, 1618, 1680, 2977, 2994, 3062, 3084, 3095, 3136, 3145, 3170, 3182, 3206, 3230, 3232, 3651
Zero-point energy: 603.1 kJ/mol
Entropy at 298.15 K (vibrations below 60 cm^-1 counted as 60): 516.0 J/(mol K)
Rotational constants (GHz): 1.533, 0.213, 0.195

## COc1ccc([C@@H](C=O)/C=C/C(C)(C)C)cc1, C15H20O2

37
COc1ccc([C@@H](C=O)/C=C/C(C)(C)C)cc1 C15H20O2
H 2.2832 -4.3387 0.8812
H 3.0611 -0.7000 0.6269
O -0.4933 4.6043 -0.3651
O -1.2498 -1.9764 -3.1621
C -2.0576 1.3039 0.0922
H 1.6647 -1.1503 2.7120
C 1.5721 -2.1892 2.3927
H 0.6829 3.0555 -1.9663
C 2.9426 -1.7502 0.3572
H -2.6676 -0.5748 -2.9049
H -2.8288 0.8233 0.6807
C 1.4650 -3.7567 0.4555
H 3.7720 -2.3087 0.7942
H 0.5743 -0.3795 0.5808
C -0.0823 2.5509 -1.3944
H 1.4987 -3.8686 -0.6282
C -0.4965 -1.8239 -0.4769
C -1.5767 -0.9211 -1.0089
C -1.3298 0.5559 -0.8207
H -0.7979 6.3738 0.5282
H 0.5272 -4.1807 0.8157
C -1.8510 -1.1856 -2.4786
H 3.0055 -1.8317 -0.7279
H 2.3972 -2.7535 2.8300
C -0.3363 1.2035 -1.5657
C 0.5058 -1.4295 0.3068
H 0.2501 0.6370 -2.2785
C -1.8127 2.6654 0.2820
H -1.0645 4.9774 1.5941
H -2.5235 -1.1614 -0.5059
H -0.5797 -2.8601 -0.7797
C -1.2060 5.3707 0.5861
H -2.3972 3.2126 1.0049
H -2.2718 5.3974 0.3535
C -0.8199 3.2896 -0.4648
C 1.6043 -2.2961 0.8652
H 0.6365 -2.5846 2.7888

Harmonic vibrations (cm^-1): 24, 27, 47, 58, 82, 90, 111, 144, 187, 194, 224, 236, 255, 271, 286, 308, 311, 338, 347, 369, 413, 422, 429, 454, 479, 525, 555, 596, 641, 701, 743, 747, 784, 824, 827, 847, 852, 930, 946, 948, 954, 961, 970, 982, 1006, 1015, 1032, 1052, 1061, 1080, 1090, 1129, 1183, 1197, 1209, 1215, 1221, 1245, 1269, 1289, 1305, 1313, 1334, 1338, 1346, 1364, 1396, 1401, 1416, 1427, 1454, 1480, 1486, 1491, 1494, 1507, 1509, 1510, 1517, 1526, 1554, 1629, 1664, 1718, 1774, 2926, 2986, 3022, 3023, 3025, 3031, 3091, 3099, 3102, 3105, 3108, 3110, 3112, 3125, 3160, 3174, 3174, 3178, 3206, 3220
Zero-point energy: 829.4 kJ/mol
Entropy at 298.15 K (vibrations below 60 cm^-1 counted as 60): 569.9 J/(mol K)
Rotational constants (GHz): 0.652, 0.251, 0.207

## CC(=O)NCCCCCC1CC1, C10H19NO

31
CC(=O)NCCCCCC1CC1 C10H19NO
H 0.0561 -4.5844 0.2624
C 0.3534 1.8574 -0.4963
C 0.1269 -3.5076 0.2862
H 2.9238 1.7975 3.1392
H 1.5158 -1.9487 -0.4510
H -1.7394 1.5028 -2.3581
H -1.2797 1.0928 0.6361
C -0.5238 -2.7254 -0.8165
C -1.1967 -0.4824 -1.7290
H -1.0122 -3.3079 -1.5885
H -2.8622 0.7812 -1.2269
C 1.3797 1.5880 1.7008
H -0.5757 -0.9265 0.2909
H 1.3091 2.1203 3.7538
H -2.1708 -1.5376 -0.1242
H 0.1212 -3.0676 1.2726
H 0.8418 0.9098 -0.7131
H 0.5390 2.5314 -1.3332
H 1.4782 -3.4548 -1.4837
H 1.0661 3.3930 0.8045
C -1.1412 1.6444 -0.2943
C -1.7990 0.8951 -1.4509
H -0.1827 -0.3792 -2.1230
C 0.9746 -2.8324 -0.7597
C -1.1553 -1.3950 -0.5081
H 2.1288 3.3393 2.7596
H -1.6264 2.6144 -0.1629
H -1.7759 -0.9653 -2.5201
O 1.2478 0.3749 1.6463
C 1.9744 2.2723 2.9062
N 1.0042 2.4001 0.6809

Harmonic vibrations (cm^-1): 25, 37, 49, 59, 70, 91, 117, 155, 226, 244, 292, 306, 356, 381, 401, 414, 470, 531, 624, 663, 726, 776, 789, 806, 836, 854, 889, 913, 933, 970, 1000, 1008, 1028, 1046, 1060, 1078, 1082, 1107, 1122, 1130, 1140, 1167, 1205, 1219, 1228, 1248, 1283, 1302, 1312, 1338, 1345, 1361, 1388, 1392, 1405, 1424, 1437, 1471, 1480, 1482, 1490, 1495, 1499, 1506, 1514, 1518, 1556, 1735, 3011, 3019, 3029, 3038, 3053, 3056, 3060, 3064, 3079, 3092, 3127, 3135, 3139, 3141, 3146, 3149, 3223, 3237, 3668
Zero-point energy: 736.2 kJ/mol
Entropy at 298.15 K (vibrations below 60 cm^-1 counted as 60): 502.0 J/(mol K)
Rotational constants (GHz): 1.135, 0.548, 0.402

## FC(F)(F)[C@@]12CCCCCN[C@H]1CCCNC2, C12H21F3N2

38
FC(F)(F)[C@@]12CCCCCN[C@H]1CCCNC2 C12H21F3N2
H 0.6965 3.9782 -0.0715
H 2.4145 2.5330 0.0782
H -0.6889 0.3425 0.6671
F 0.6584 -2.7996 -1.1743
N 0.8933 -2.2293 1.5980
C 0.4120 2.9957 -0.4538
H -1.1623 -3.3851 0.5024
N -0.9523 0.6737 -1.3489
H 1.4741 -2.5174 2.3712
H 1.3376 -0.1634 1.7128
H 1.5372 0.9147 -1.7790
H -2.7327 1.4871 -0.4749
H -1.3675 0.1556 -2.1103
C -1.7921 1.7911 -0.9592
C -0.5925 -0.2289 -0.2587
H -0.7003 -1.1260 2.4826
H -2.5741 -0.8871 -0.0981
C -0.4891 -2.1147 2.0454
C 1.2229 -1.6101 -1.3963
H 0.4775 3.0533 -1.5429
C 1.4660 -1.0201 1.0359
F 0.7957 -1.2178 -2.6105
C 1.4611 2.0016 0.0692
H -1.5861 3.6906 -0.0218
C -1.6044 -1.3817 -0.1901
F 2.5432 -1.8300 -1.5080
H 2.5379 -1.1870 0.9270
H -1.0568 2.3796 0.9918
H 2.7698 0.4537 -0.6216
H -2.4551 -2.5864 1.3761
C -1.4718 -2.4323 0.9280
H -2.0604 2.3206 -1.8747
C 1.7138 0.7080 -0.7261
H 1.2467 1.7868 1.1194
H -0.6366 -2.8473 2.8392
C -1.0391 2.7461 -0.0380
C 0.9188 -0.5628 -0.3274
H -1.6149 -1.8846 -1.1582

Harmonic vibrations (cm^-1): 61, 76, 99, 134, 157, 169, 182, 201, 261, 269, 270, 294, 321, 341, 346, 362, 390, 400, 423, 447, 500, 521, 529, 554, 586, 596, 635, 717, 744, 764, 765, 810, 818, 848, 870, 916, 928, 939, 950, 982, 1002, 1018, 1042, 1069, 1080, 1086, 1115, 1124, 1137, 1156, 1169, 1176, 1195, 1212, 1216, 1223, 1239, 1259, 1274, 1284, 1290, 1309, 1316, 1330, 1346, 1363, 1369, 1383, 1386, 1390, 1393, 1397, 1404, 1412, 1426, 1440, 1479, 1484, 1487, 1490, 1494, 1501, 1504, 1507, 1511, 1513, 1515, 2936, 2939, 2959, 3023, 3026, 3029, 3029, 3047, 3049, 3052, 3058, 3068, 3073, 3075, 3077, 3079, 3085, 3108, 3122, 3545, 3555
Zero-point energy: 877.0 kJ/mol
Entropy at 298.15 K (vibrations below 60 cm^-1 counted as 60): 508.4 J/(mol K)
Rotational constants (GHz): 0.632, 0.425, 0.367

## COCC(=O)C[C@@H](O)c1cccs1, C9H12O3S

25
COCC(=O)C[C@@H](O)c1cccs1 C9H12O3S
H 1.1894 0.2491 1.8706
C 1.2634 -0.3162 0.9352
O -2.7465 -0.0798 -0.4462
H -4.1190 0.6372 -1.7432
C 3.5590 2.0084 -0.9527
H -3.2307 -0.6802 1.4804
H -2.8621 -1.9878 0.3483
C 2.2721 0.3645 0.0672
H -0.0575 -0.8636 -0.6874
H -0.4378 0.6818 0.0202
S 3.0675 -0.4892 -1.1945
C 3.8794 0.9247 -1.7183
C -4.0752 -0.0723 -0.9231
H 1.0631 -2.0227 1.7813
C 2.6324 1.6828 0.0762
C -1.1609 -0.9869 1.1151
H 4.5688 0.8760 -2.5439
H -4.7707 0.2366 -0.1381
H -4.3670 -1.0625 -1.2831
C -0.1084 -0.3291 0.2657
O 1.7170 -1.6325 1.1904
C -2.5960 -0.9616 0.6332
O -0.9060 -1.5597 2.1560
H 2.2510 2.3910 0.7970
H 3.9746 2.9920 -1.1065

Harmonic vibrations (cm^-1): 19, 40, 54, 59, 80, 105, 146, 194, 231, 234, 284, 318, 385, 446, 486, 505, 537, 562, 590, 602, 654, 708, 713, 768, 833, 844, 866, 879, 912, 954, 1024, 1059, 1078, 1097, 1115, 1144, 1178, 1187, 1200, 1210, 1239, 1243, 1268, 1297, 1348, 1382, 1387, 1401, 1430, 1440, 1475, 1492, 1495, 1502, 1518, 1586, 1759, 2986, 3004, 3011, 3034, 3045, 3064, 3096, 3151, 3204, 3223, 3253, 3773
Zero-point energy: 522.8 kJ/mol
Entropy at 298.15 K (vibrations below 60 cm^-1 counted as 60): 496.7 J/(mol K)
Rotational constants (GHz): 1.261, 0.336, 0.298

## C[Si](C)(CS(N)(=O)=O)[C@@H]1CCCSC[C@H]1F, C9H20FNO2S2Si

36
C[Si](C)(CS(N)(=O)=O)[C@@H]1CCCSC[C@H]1F C9H20FNO2S2Si
H 0.5568 3.1336 1.0250
C 1.0591 2.7960 0.1154
H 0.2600 0.9406 1.7360
H -3.7108 0.3172 0.9115
H -0.6781 -2.0755 -4.1522
H -2.6855 -1.5208 -1.1648
H -0.7636 -2.7322 1.4344
C -1.7483 -0.9610 -1.1570
C 2.5596 2.7597 0.3575
H -1.4489 -3.3718 -3.4205
N -1.2563 -2.3813 -3.3827
H 1.3855 -1.3798 0.1870
C 2.8433 0.0554 0.7343
H -2.4905 -2.4255 1.6400
H -1.8717 -0.0794 -1.7866
C 0.2866 0.4146 0.7737
C -2.7224 0.7487 1.0758
Si -1.3716 -0.4703 0.6529
C 0.4291 1.4777 -0.3380
H 0.8707 3.5534 -0.6516
H 3.0923 2.5292 -0.5675
O -0.4166 -3.1744 -1.1740
S -0.5578 -1.9763 -1.9435
H 2.9051 3.7363 0.6972
H -0.5614 1.7255 -0.7307
H -2.6545 1.0292 2.1281
F 1.3912 -1.1192 2.1703
H -1.3226 -1.7202 2.7672
H -2.6529 1.6617 0.4831
H 3.5705 -0.6666 1.1033
S 3.1254 1.5992 1.6221
H 3.0516 0.2217 -0.3233
O 0.5865 -1.1709 -2.2534
C -1.4968 -1.9817 1.7234
C 1.4625 -0.5501 0.8927
H 0.9744 1.0575 -1.1852

Harmonic vibrations (cm^-1): 27, 34, 62, 83, 101, 114, 122, 143, 148, 161, 165, 178, 190, 198, 210, 240, 254, 274, 297, 326, 352, 369, 394, 418, 457, 477, 486, 559, 576, 636, 657, 666, 683, 700, 711, 719, 758, 775, 798, 806, 820, 837, 863, 872, 884, 904, 937, 958, 1004, 1046, 1052, 1081, 1111, 1123, 1132, 1157, 1174, 1181, 1202, 1230, 1247, 1268, 1292, 1298, 1300, 1322, 1339, 1366, 1383, 1392, 1397, 1416, 1420, 1447, 1455, 1459, 1465, 1467, 1471, 1484, 1504, 1593, 3007, 3011, 3024, 3028, 3034, 3035, 3054, 3056, 3062, 3068, 3081, 3098, 3110, 3112, 3116, 3116, 3121, 3140, 3535, 3646
Zero-point energy: 772.3 kJ/mol
Entropy at 298.15 K (vibrations below 60 cm^-1 counted as 60): 598.7 J/(mol K)
Rotational constants (GHz): 0.572, 0.260, 0.244